Vibrations, calculated (gas phase, harmonic)

**C=C(C)Cc1cccc(-c2ccc(C#N)cc2)c1, C17H15N**

Frequencies (harmonic, cm-1): 18, 44, 48, 58, 78, 99, 142, 165, 186, 235, 255, 276, 312, 364, 391, 410, 412, 449, 480, 487, 522, 542, 557, 574, 632, 659, 685, 714, 735, 747, 790, 804, 842, 856, 859, 889, 914, 926, 928, 939, 980, 993, 994, 996, 1016, 1037, 1043, 1065, 1070, 1114, 1130, 1185, 1196, 1201, 1208, 1226, 1290, 1303, 1311, 1322, 1337, 1348, 1350, 1415, 1429, 1451, 1469, 1481, 1491, 1502, 1519, 1552, 1602, 1634, 1652, 1659, 1706, 2278, 3028, 3033, 3084, 3088, 3129, 3140, 3170, 3174, 3184, 3192, 3192, 3202, 3210, 3211, 3229
Zero-point energy: 168.5 kcal/mol
Entropy at 298.15 K (vibrations below 60 cm^-1 counted as 60): 537.3 J/(mol K)
Rotational constants (GHz): 0.852, 0.197, 0.167

**CC[C@@H](O)/C=C/c1ccc([N+](=O)[O-])cc1, C11H13NO3**

Frequencies (harmonic, cm-1): 17, 40, 55, 64, 85, 103, 158, 202, 222, 237, 285, 314, 336, 341, 402, 416, 437, 480, 520, 530, 562, 641, 672, 699, 762, 793, 828, 844, 850, 874, 888, 913, 982, 995, 999, 1010, 1033, 1050, 1090, 1110, 1123, 1135, 1174, 1201, 1232, 1261, 1269, 1310, 1320, 1337, 1346, 1353, 1385, 1391, 1416, 1425, 1447, 1498, 1508, 1515, 1535, 1582, 1646, 1650, 1703, 2996, 3039, 3046, 3089, 3114, 3125, 3140, 3150, 3188, 3202, 3235, 3235, 3833
Zero-point energy: 141.5 kcal/mol
Entropy at 298.15 K (vibrations below 60 cm^-1 counted as 60): 511.1 J/(mol K)
Rotational constants (GHz): 1.768, 0.201, 0.196

**CC[C@@H](O)/C=C\c1ccc([N+](=O)[O-])cc1, C11H13NO3**

Frequencies (harmonic, cm-1): 30, 43, 52, 68, 103, 130, 155, 218, 227, 258, 278, 308, 328, 352, 421, 439, 444, 477, 526, 564, 603, 637, 689, 716, 746, 776, 790, 809, 853, 870, 885, 913, 988, 991, 998, 1004, 1034, 1045, 1079, 1110, 1125, 1134, 1146, 1200, 1209, 1253, 1264, 1318, 1324, 1333, 1343, 1374, 1385, 1416, 1423, 1429, 1454, 1486, 1504, 1517, 1534, 1582, 1646, 1648, 1690, 3025, 3040, 3041, 3082, 3114, 3139, 3146, 3165, 3189, 3208, 3234, 3235, 3840
Zero-point energy: 141.7 kcal/mol
Entropy at 298.15 K (vibrations below 60 cm^-1 counted as 60): 504.6 J/(mol K)
Rotational constants (GHz): 1.239, 0.265, 0.232

**C#Cc1cccnc1S(C)(=O)=O, C8H7NO2S**

Frequencies (harmonic, cm-1): 39, 95, 109, 143, 190, 222, 269, 284, 305, 337, 374, 477, 500, 502, 539, 568, 569, 652, 667, 676, 770, 773, 821, 828, 967, 976, 977, 1004, 1076, 1107, 1152, 1187, 1225, 1259, 1300, 1355, 1376, 1435, 1451, 1457, 1481, 1601, 1623, 2176, 3071, 3175, 3190, 3200, 3205, 3220, 3463
Zero-point energy: 84.9 kcal/mol
Entropy at 298.15 K (vibrations below 60 cm^-1 counted as 60): 433.3 J/(mol K)
Rotational constants (GHz): 1.223, 0.853, 0.559

**Sc1ccc(-c2ccco2)s1, C8H6OS2**

Frequencies (harmonic, cm-1): 27, 74, 100, 151, 186, 243, 304, 320, 413, 492, 506, 575, 602, 674, 678, 743, 755, 810, 812, 878, 890, 894, 900, 956, 1000, 1026, 1042, 1091, 1108, 1182, 1233, 1259, 1282, 1356, 1420, 1471, 1534, 1566, 1635, 2676, 3214, 3231, 3261, 3272, 3296
Zero-point energy: 73.1 kcal/mol
Entropy at 298.15 K (vibrations below 60 cm^-1 counted as 60): 417.5 J/(mol K)
Rotational constants (GHz): 3.105, 0.425, 0.375

**Nc1c[nH]c2cc(CO)ccc12, C9H10N2O**

Frequencies (harmonic, cm-1): 24, 82, 153, 176, 205, 214, 231, 268, 311, 361, 410, 444, 489, 524, 592, 605, 651, 700, 736, 767, 777, 786, 819, 831, 878, 941, 957, 1003, 1044, 1074, 1100, 1137, 1173, 1187, 1198, 1268, 1293, 1336, 1351, 1380, 1388, 1424, 1467, 1495, 1520, 1543, 1610, 1633, 1664, 1678, 3024, 3102, 3169, 3177, 3189, 3257, 3534, 3629, 3706, 3831
Zero-point energy: 112.2 kcal/mol
Entropy at 298.15 K (vibrations below 60 cm^-1 counted as 60): 427.6 J/(mol K)
Rotational constants (GHz): 2.345, 0.567, 0.476